# Reaction energies (calculated, gas phase, 298.15 K, ±0.03 eV)

reaction: type; heat of reaction (eV); Gibbs energy of reaction (eV); log10 K
O=Cc1csc(Cl)n1 + Cl → O=Cc1cscn1 + ClCl: reverse of the chlorination of the aromatic ring; 1.139; 1.120; -18.9
O=Cc1nc(Br)c([N+](=O)[O-])s1 + O → O=Cc1nc(Br)cs1 + O[N+](=O)[O-]: reverse of the nitration of the aromatic ring with nitric acid; 0.812; 0.755; -12.8
N#CC(O)c1nc(Cl)cs1 → O=Cc1nc(Cl)cs1 + C#N: reverse of the addition of hydrogen cyanide to the carbonyl group; 0.390; -0.085; 1.4
O=Cc1nc(F)c(Cl)s1 + Cl → O=Cc1nc(F)cs1 + ClCl: reverse of the chlorination of the aromatic ring; 0.983; 0.967; -16.4
N#CC(O)c1nc(S)cs1 → O=Cc1nc(S)cs1 + C#N: reverse of the addition of hydrogen cyanide to the carbonyl group; 0.396; -0.073; 1.2
Nc1csc(S)n1 + 2 O → O=[N+]([O-])c1csc(S)n1 + 3 [H][H]: reverse of the reduction of the nitro group with hydrogen; 4.997; 4.861; -82.2
Nc1nccs1 + 2 O → O=[N+]([O-])c1nccs1 + 3 [H][H]: reverse of the reduction of the nitro group with hydrogen; 5.161; 5.018; -84.8
O=[N+]([O-])c1sc(Cl)nc1CO + O → OCc1csc(Cl)n1 + O[N+](=O)[O-]: reverse of the nitration of the aromatic ring with nitric acid; 1.006; 0.921; -15.6
CO + Cc1csc(S)n1 → OCc1csc(S)n1 + C: reverse of the exchange of groups with methane; -0.197; -0.113; 1.9
O=[N+]([O-])c1scnc1CO + O → OCc1cscn1 + O[N+](=O)[O-]: reverse of the nitration of the aromatic ring with nitric acid; 1.018; 0.933; -15.8
O=Cc1nc(Br)cs1 + [H][H] → OCc1nc(Br)cs1: reverse of the loss of hydrogen from the alcohol; -0.731; -0.371; 6.3
O=[N+]([O-])c1sc(CO)nc1O + O → OCc1nc(O)cs1 + O[N+](=O)[O-]: reverse of the nitration of the aromatic ring with nitric acid; 1.253; 1.180; -19.9